Vibrations, calculated (isolated molecules, harmonic)

**NNc1cc(F)nc(Cl)c1Cl, C5H4Cl2FN3**

Frequencies (harmonic, cm-1): 71, 122, 189, 196, 210, 220, 261, 284, 347, 362, 416, 463, 516, 576, 606, 663, 681, 702, 746, 866, 905, 929, 1024, 1082, 1157, 1231, 1291, 1329, 1356, 1440, 1454, 1540, 1623, 1639, 1700, 3257, 3492, 3586, 3595
Zero-point energy: 60.2 kcal/mol
Entropy at 298.15 K (vibrations below 60 cm^-1 counted as 60): 415.7 J/(mol K)
Rotational constants (GHz): 0.938, 0.783, 0.428

**NNc1cc(N)cc(/C=C(/C=N/O)c2ccccc2)c1, C15H16N4O**

Frequencies (harmonic, cm-1): 21, 44, 49, 62, 81, 103, 131, 147, 161, 219, 227, 240, 248, 265, 282, 292, 342, 357, 369, 394, 409, 413, 460, 490, 520, 547, 562, 586, 611, 620, 636, 651, 662, 697, 707, 729, 737, 773, 815, 837, 842, 859, 862, 899, 934, 941, 968, 984, 988, 1005, 1006, 1016, 1018, 1043, 1048, 1098, 1129, 1132, 1161, 1172, 1198, 1199, 1233, 1245, 1285, 1309, 1311, 1327, 1353, 1356, 1383, 1421, 1445, 1462, 1477, 1504, 1534, 1548, 1622, 1638, 1648, 1652, 1657, 1665, 1670, 1694, 3118, 3138, 3159, 3169, 3178, 3184, 3192, 3198, 3207, 3232, 3438, 3555, 3565, 3598, 3667, 3842
Zero-point energy: 182.8 kcal/mol
Entropy at 298.15 K (vibrations below 60 cm^-1 counted as 60): 577.2 J/(mol K)
Rotational constants (GHz): 0.472, 0.239, 0.174

**NNc1cc(NC(=O)[C@@H]2COCO2)cc(S(N)(=O)=O)c1, C10H14N4O5S**

Frequencies (harmonic, cm-1): 21, 23, 35, 51, 63, 79, 93, 131, 135, 159, 172, 210, 224, 242, 277, 286, 304, 307, 327, 354, 405, 430, 472, 479, 486, 518, 545, 546, 614, 614, 622, 644, 685, 697, 704, 730, 744, 793, 852, 855, 871, 902, 909, 920, 938, 970, 1004, 1009, 1026, 1064, 1080, 1090, 1114, 1130, 1133, 1164, 1193, 1195, 1226, 1231, 1256, 1282, 1291, 1314, 1328, 1341, 1351, 1359, 1376, 1412, 1428, 1460, 1484, 1520, 1539, 1549, 1582, 1589, 1646, 1655, 1696, 1748, 2985, 3034, 3089, 3151, 3167, 3199, 3202, 3257, 3456, 3544, 3563, 3581, 3609, 3661
Zero-point energy: 165.5 kcal/mol
Entropy at 298.15 K (vibrations below 60 cm^-1 counted as 60): 601.0 J/(mol K)
Rotational constants (GHz): 0.444, 0.162, 0.125

**NNc1cc(NC(=O)n2nnc(OC(F)(F)F)n2)ccc1S, C9H8F3N7O2S**

Frequencies (harmonic, cm-1): 14, 25, 37, 43, 63, 69, 94, 116, 127, 157, 163, 198, 212, 239, 261, 292, 327, 341, 344, 360, 379, 404, 443, 457, 460, 495, 522, 568, 586, 620, 626, 638, 661, 670, 707, 716, 729, 742, 755, 789, 802, 820, 882, 887, 930, 936, 948, 961, 1022, 1032, 1078, 1111, 1152, 1164, 1197, 1213, 1246, 1253, 1257, 1287, 1290, 1310, 1320, 1335, 1339, 1363, 1449, 1474, 1478, 1538, 1570, 1593, 1642, 1654, 1692, 1844, 2670, 3185, 3204, 3260, 3453, 3561, 3569, 3588
Zero-point energy: 124.4 kcal/mol
Entropy at 298.15 K (vibrations below 60 cm^-1 counted as 60): 611.0 J/(mol K)
Rotational constants (GHz): 0.571, 0.098, 0.085